**Conformers of CCN1CCN(C(C)C)CC1, calculated (isolated molecules, atoms numbered as in the SMILES, hydrogens last, ±0.4 kJ/mol)**

| conformer | shape | relative energy (kJ/mol) |
| --- | --- | --- |
| 1 | C1-C2-N3-C4 -67°; C5-N6-C7-C8 71°; C2 on N3 equatorial; C7 on N6 equatorial | 0.00 |
| 2 | C1-C2-N3-C4 -68°; C5-N6-C7-C8 -71°; C2 on N3 equatorial; C7 on N6 equatorial | 0.03 |
| 3 | C1-C2-N3-C4 63°; C5-N6-C7-C8 -72°; C2 on N3 equatorial; C7 on N6 equatorial | 5.21 |
| 4 | C1-C2-N3-C4 -69°; C5-N6-C7-C8 -54°; C2 on N3 axial; C7 on N6 equatorial | 14.57 |
| 5 | C1-C2-N3-C4 -69°; C5-N6-C7-C8 163°; C2 on N3 axial; C7 on N6 equatorial | 14.64 |